## Calculated bond dissociation enthalpies (isolated molecules, 298.15 K, some bonds left out, ±2 kJ/mol)

### CN(C)c1nc(C#N)c[nH]1

| bond | radicals formed | bond dissociation enthalpy (kJ/mol) |
| --- | --- | --- |
| C-C | CN(C)c1n[c]c[nH]1 + [C]#N | 584 |
| C-H | CN(C)c1nc(C#N)[c][nH]1 + [H] | 507 |
| C-N | C[N]C + N#Cc1c[nH][c]n1 | 437 |
| C-H | [CH2]N(C)c1nc(C#N)c[nH]1 + [H] | 383 |
| N-H | CN(C)C1=NC(C#N)=C[N]1 + [H] | 323 |
| C-N | [CH3] + C[N]c1nc(C#N)c[nH]1 | 284 |

### CN(C)c1nc(C(=O)O)c[nH]1

| bond | radicals formed | bond dissociation enthalpy (kJ/mol) |
| --- | --- | --- |
| C-H | CN(C)c1nc(C(=O)O)[c][nH]1 + [H] | 512 |
| C-C | CN(C)c1n[c]c[nH]1 + O=[C]O | 478 |
| O-H | CN(C)c1nc(C([O])=O)c[nH]1 + [H] | 464 |
| C-O | CN(C)c1nc([C]=O)c[nH]1 + [OH] | 463 |
| C-N | C[N]C + O=C(O)c1c[nH][c]n1 | 436 |
| C-H | [CH2]N(C)c1nc(C(=O)O)c[nH]1 + [H] | 383 |
| N-H | CN(C)C1=NC(C(=O)O)=C[N]1 + [H] | 327 |

### CN(C)c1nc(C2CC2)c[nH]1

| bond | radicals formed | bond dissociation enthalpy (kJ/mol) |
| --- | --- | --- |
| C-C | CN(C)c1n[c]c[nH]1 + [CH]1CC1 | 500 |
| C-H | CN(C)c1nc(C2CC2)[c][nH]1 + [H] | 483 |
| C-H | CN(C)c1nc(C2[CH]C2)c[nH]1 + [H] | 454 |
| C-N | C[N]C + [c]1nc(C2CC2)c[nH]1 | 427 |
| C-H | CN(C)c1nc([C]2CC2)c[nH]1 + [H] | 417 |
| C-H | [CH2]N(C)c1nc(C2CC2)c[nH]1 + [H] | 395 |
| N-H | CN(C)C1=NC(C2CC2)=C[N]1 + [H] | 310 |
| C-N | [CH3] + C[N]c1nc(C2CC2)c[nH]1 | 266 |

### CN(C)c1nc(CO)c[nH]1

| bond | radicals formed | bond dissociation enthalpy (kJ/mol) |
| --- | --- | --- |
| C-H | CN(C)c1nc(CO)[c][nH]1 + [H] | 491 |
| C-C | CN(C)c1n[c]c[nH]1 + [CH2]O | 447 |
| O-H | CN(C)c1nc(C[O])c[nH]1 + [H] | 443 |
| C-N | C[N]C + OCc1c[nH][c]n1 | 429 |
| C-H | [CH2]N(C)c1nc(CO)c[nH]1 + [H] | 381 |
| C-H | CN(C)c1nc([CH]O)c[nH]1 + [H] | 345 |
| C-O | [CH2]c1c[nH]c(N(C)C)n1 + [OH] | 345 |
| N-H | CN(C)C1=NC(CO)=C[N]1 + [H] | 317 |
| C-N | [CH3] + C[N]c1nc(CO)c[nH]1 | 272 |

### CN(C)c1nc(Cc2ccccc2)c[nH]1

| bond | radicals formed | bond dissociation enthalpy (kJ/mol) |
| --- | --- | --- |
| C-H | CN(C)c1nc(Cc2ccccc2)[c][nH]1 + [H] | 493 |
| C-H | CN(C)c1nc(Cc2[c]cccc2)c[nH]1 + [H] | 472 |
| C-H | CN(C)c1nc(Cc2cc[c]cc2)c[nH]1 + [H] | 472 |
| C-H | CN(C)c1nc(Cc2c[c]ccc2)c[nH]1 + [H] | 470 |
| C-N | C[N]C + [c]1nc(Cc2ccccc2)c[nH]1 | 427 |
| C-C | CN(C)c1n[c]c[nH]1 + [CH2]c1ccccc1 | 409 |
| C-C | [CH2]c1c[nH]c(N(C)C)n1 + [c]1ccccc1 | 381 |
| C-H | [CH2]N(C)c1nc(Cc2ccccc2)c[nH]1 + [H] | 380 |
| C-H | CN(C)c1nc([CH]c2ccccc2)c[nH]1 + [H] | 335 |
| N-H | CN(C)C1=NC(Cc2ccccc2)=C[N]1 + [H] | 318 |
| C-N | [CH3] + C[N]c1nc(Cc2ccccc2)c[nH]1 | 269 |

### CN(C)c1nc(Cl)c[nH]1

| bond | radicals formed | bond dissociation enthalpy (kJ/mol) |
| --- | --- | --- |
| C-H | CN(C)c1nc(Cl)[c][nH]1 + [H] | 485 |
| C-N | C[N]C + Clc1c[nH][c]n1 | 433 |
| C-Cl | CN(C)c1n[c]c[nH]1 + [Cl] | 421 |
| C-H | [CH2]N(C)c1nc(Cl)c[nH]1 + [H] | 381 |
| N-H | CN(C)C1=NC(Cl)=C[N]1 + [H] | 310 |

### CN(C)c1nc(S)c[nH]1

| bond | radicals formed | bond dissociation enthalpy (kJ/mol) |
| --- | --- | --- |
| C-H | CN(C)c1nc(S)[c][nH]1 + [H] | 470 |
| C-N | C[N]C + Sc1c[nH][c]n1 | 429 |
| C-S | CN(C)c1n[c]c[nH]1 + [SH] | 389 |
| C-H | [CH2]N(C)c1nc(S)c[nH]1 + [H] | 382 |
| S-H | CN(C)c1nc([S])c[nH]1 + [H] | 316 |
| N-H | CN(C)C1=NC(S)=C[N]1 + [H] | 304 |
| C-N | [CH3] + C[N]c1nc(S)c[nH]1 | 268 |

### COC(=O)c1c[nH]c(Br)n1

| bond | radicals formed | bond dissociation enthalpy (kJ/mol) |
| --- | --- | --- |
| C-H | COC(=O)c1[c][nH]c(Br)n1 + [H] | 510 |
| C-C | CO[C]=O + Brc1n[c]c[nH]1 | 470 |
| C-O | C[O] + O=[C]c1c[nH]c(Br)n1 | 420 |
| C-H | [CH2]OC(=O)c1c[nH]c(Br)n1 + [H] | 415 |
| N-H | COC(=O)C1=C[N]C(Br)=N1 + [H] | 398 |
| C-O | [CH3] + [O]C(=O)c1c[nH]c(Br)n1 | 369 |
| C-Br | COC(=O)c1c[nH][c]n1 + [Br] | 350 |